**Bond dissociation enthalpies of C=C(C=Cc1ccc(Cl)cc1)C(C)(C)C, computed (isolated molecules, 298.15 K, ±0.6 kcal/mol)**

bond: radicals formed | bond dissociation enthalpy (kcal/mol)
C-C: [CH]=CC(=C)C(C)(C)C + Clc1cc[c]cc1 | 116.7
C-H: C=C(C=Cc1c[c]c(Cl)cc1)C(C)(C)C + hydrogen atom, [H] | 114.2
C-H: C=C(C=Cc1[c]cc(Cl)cc1)C(C)(C)C + hydrogen atom, [H] | 113.1
C-H: [CH]=C(C=Cc1ccc(Cl)cc1)C(C)(C)C + hydrogen atom, [H] | 111.3
C-C: C=[C]C(C)(C)C + [CH]=Cc1ccc(Cl)cc1 | 110.3
C-H: C=C(C=[C]c1ccc(Cl)cc1)C(C)(C)C + hydrogen atom, [H] | 102.3
C-H: [CH2]C(C)(C)C(=C)C=Cc1ccc(Cl)cc1 + hydrogen atom, [H] | 101.5
C-H: C=C([C]=Cc1ccc(Cl)cc1)C(C)(C)C + hydrogen atom, [H] | 99.0
C-Cl: C=C(C=Cc1cc[c]cc1)C(C)(C)C + chlorine atom, [Cl] | 97.3
C-C: C=[C]C=Cc1ccc(Cl)cc1 + tert-butyl radical, C[C](C)C | 80.3
C-C: C=C(C=Cc1ccc(Cl)cc1)[C](C)C + methyl radical, [CH3] | 74.4